One bond to hydrogen stretched or pressed, computed positions (Å) and forces (eV/Å, ±0.009). Atoms in the order of the SMILES, hydrogens last

| molecule | bond | relaxed length (Å) | length (Å) | force on H, away from its neighbour (eV/Å) | energy above the relaxed shape (eV) |
| --- | --- | --- | --- | --- | --- |
| C#C[C@@H]1NC(=O)[C@H]1CC | C1–H10 | 1.06 | 1.27 | -4.79 | 0.62 |

C#C[C@@H]1NC(=O)[C@H]1CC:

Positions:
C1 -0.42 2.95 1.33
C2 -0.43 2.04 0.54
C3 -0.45 0.94 -0.41
N4 -1.76 0.61 -0.98
C5 -1.80 -0.67 -0.49
O6 -2.61 -1.55 -0.58
C7 -0.43 -0.51 0.18
C8 0.67 -1.43 -0.31
C9 2.02 -1.08 0.28
H10 -0.41 3.91 2.16
H11 0.32 1.09 -1.18
H12 -2.43 1.16 -1.48
H13 -0.50 -0.50 1.27
H14 0.70 -1.38 -1.41
H15 0.39 -2.45 -0.06
H16 2.01 -1.17 1.36
H17 2.31 -0.05 0.03
H18 2.80 -1.74 -0.11

Forces:
C1 0.04 3.73 3.24
C2 0.00 -0.11 -0.10
C3 -0.01 -0.02 0.01
N4 -0.02 0.04 -0.03
C5 0.03 0.00 0.03
O6 -0.02 -0.02 -0.01
C7 0.00 0.00 0.01
C8 0.01 0.00 -0.03
C9 0.02 0.00 0.01
H10 -0.04 -3.62 -3.14
H11 0.00 0.01 -0.01
H12 0.02 -0.01 0.01
H13 0.00 0.00 -0.01
H14 0.00 0.00 0.02
H15 -0.01 0.00 0.00
H16 0.00 0.01 -0.01
H17 -0.01 0.00 0.00
H18 -0.01 0.00 0.00